Reaction enthalpies from bond strengths, computed (isolated molecules, 298.15 K, bond dissociation enthalpies in kJ/mol, ±1.7 kJ/mol)

N#CCBr + hydrogen sulfide (S) → N#CCS + hydrogen bromide (Br); broken C-Br in N#CCBr 242.7, S-H in hydrogen sulfide (S) 380.5; formed C-S in N#CCS 269.4, Br-H in hydrogen bromide (Br) 364.7; ΔH 623.2 - 634.1 = -10.9 kJ/mol